Geometry (computed, isolated molecules, Å, at the energy minimum)

12
C3H4O5
O 0.559 1.332 1.349
C 0.603 -0.139 -0.566
C 0.484 0.225 0.884
H 1.342 0.508 -1.032
O 0.135 -0.515 3.013
C -0.725 0.040 -1.262
O 0.277 -0.871 1.630
H -1.468 -0.020 -2.972
O -0.589 -0.134 -2.588
O -1.765 0.290 -0.722
H 0.921 -1.174 -0.686
H 0.226 0.459 2.953

Structure: O=C(O)CC(=O)OO